# Calculated electron affinities of radicals (gas phase, 298.15 K, ±0.02 eV)

radical,anion,electron affinity (eV)
C=CC(=C)c1ccc([NH])cc1,C=CC(=C)c1ccc([NH-])cc1,1.868